## Proton affinities (computed, gas phase, 298.15 K, ±2 kJ/mol)

### N#CCOC(=O)NCN

ion formed: atom | proton affinity (kJ/mol)
- N#CCOC(=O)NC[NH3+]: N | 898.2
- N#CCOC(=[OH+])NCN: O | 829.7

### CC(=O)CCC(O)C(O)S(C)=O

- CC(=O)CCC(O)C(O)S(C)=[OH+]: O | 925.1
- CC(=[OH+])CCC(O)C(O)S(C)=O: O | 909.6
- CC(=O)CCC([OH2+])C(O)S(C)=O: O | 907.8

### O=[N+]([O-])c1cc(CO)[nH]n1

- O=[N+]([O-])c1cc(CO)[nH][nH+]1: N | 859.8
- O=[N+]([O-])c1cc(C[OH2+])[nH]n1: O | 721.4

### O=CN1CCC(O)CC1

- OC1CCN(C=[OH+])CC1: O | 908.2

### Cc1ccc(C2C=CC(C=O)C=C2)cc1

- Cc1ccc(C2C=CC(C=[OH+])C=C2)cc1: O | 834.7